# Conformers of CN1CC[C@@H](c2ccccc2)C1, computed (gas phase, atoms numbered as in the SMILES, hydrogens last, ±0.1 kcal/mol)

conformer	shape	ΔE (kcal/mol)
1	C4-C5-C6-C7 67°	0.00
2	C4-C5-C6-C7 54°	0.38
3	C4-C5-C6-C7 165°	2.48
4	C4-C5-C6-C7 54°	3.04